Geometry and vibrations (calculated, isolated molecules, Å, at the energy minimum)

**CCc1cn(C/C=N/O)nn1, C6H10N4O**

Harmonic vibrations (cm^-1): 24, 44, 51, 103, 157, 200, 242, 264, 327, 374, 394, 422, 426, 584, 640, 672, 731, 780, 787, 807, 895, 966, 979, 1019, 1040, 1060, 1079, 1100, 1119, 1162, 1209, 1267, 1277, 1283, 1339, 1354, 1371, 1399, 1414, 1451, 1475, 1488, 1501, 1506, 1515, 1605, 1705, 3043, 3052, 3080, 3093, 3121, 3132, 3134, 3144, 3278, 3841
Zero-point energy: 446 kJ/mol
Entropy at 298.15 K (vibrations below 60 cm^-1 counted as 60): 439.3 J/(mol K)
Rotational constants (GHz): 2.839, 0.474, 0.431

21
C6H10N4O
C 2.36 2.57 -1.29
C 1.22 2.42 -0.29
C 0.95 0.99 0.04
C -0.10 0.18 -0.29
N 0.21 -1.02 0.25
C -0.55 -2.26 0.25
C -1.83 -2.10 0.99
N -2.92 -2.29 0.36
O -4.02 -2.11 1.20
N 1.39 -0.97 0.89
N 1.84 0.25 0.76
H 2.12 2.08 -2.23
H 3.27 2.12 -0.89
H 2.57 3.62 -1.49
H 1.46 2.95 0.63
H 0.31 2.87 -0.69
H -1.02 0.35 -0.83
H -0.76 -2.56 -0.78
H 0.09 -2.99 0.72
H -1.82 -1.81 2.04
H -4.76 -2.29 0.62

**CCc1cnc(B(O)O)c(C#Cc2oc3c(c2C)NCC3)n1, C15H16BN3O3**

Harmonic vibrations (cm^-1): 15, 26, 33, 40, 61, 77, 97, 109, 129, 147, 152, 178, 192, 212, 228, 244, 254, 297, 312, 337, 344, 360, 383, 430, 443, 489, 538, 540, 574, 584, 612, 635, 636, 644, 656, 674, 676, 699, 708, 718, 754, 796, 824, 825, 832, 881, 930, 948, 959, 1012, 1017, 1044, 1060, 1065, 1081, 1083, 1091, 1096, 1106, 1124, 1166, 1182, 1198, 1218, 1239, 1270, 1283, 1294, 1315, 1336, 1366, 1371, 1376, 1396, 1411, 1414, 1433, 1471, 1484, 1490, 1492, 1496, 1500, 1506, 1516, 1518, 1533, 1560, 1587, 1596, 1670, 2254, 3028, 3035, 3042, 3043, 3055, 3101, 3105, 3110, 3123, 3125, 3133, 3136, 3174, 3552, 3780, 3802
Zero-point energy: 785 kJ/mol
Entropy at 298.15 K (vibrations below 60 cm^-1 counted as 60): 626.4 J/(mol K)
Rotational constants (GHz): 0.504, 0.125, 0.102

38
C15H16BN3O3
C -1.84 3.79 3.97
C -0.83 2.79 4.53
C 0.18 2.41 3.50
C 1.49 2.90 3.51
N 2.37 2.62 2.57
C 1.98 1.81 1.56
B 3.10 1.56 0.46
O 2.92 0.85 -0.67
O 4.32 2.11 0.69
C 0.67 1.29 1.57
C 0.23 0.38 0.56
C -0.11 -0.40 -0.31
C -0.49 -1.31 -1.31
O -1.84 -1.43 -1.58
C -1.90 -2.30 -2.61
C -0.68 -2.75 -2.97
C 0.27 -2.11 -2.12
C 1.76 -2.27 -2.10
N -0.76 -3.81 -3.89
C -2.16 -3.73 -4.39
C -3.00 -3.07 -3.25
N -0.22 1.59 2.53
H -2.59 4.04 4.72
H -2.35 3.36 3.10
H -1.35 4.71 3.66
H -0.32 3.22 5.40
H -1.35 1.89 4.86
H 1.82 3.55 4.32
H 2.02 0.52 -0.75
H 4.29 2.60 1.52
H 2.02 -3.32 -2.05
H 2.21 -1.86 -3.00
H 2.20 -1.76 -1.25
H -0.09 -3.76 -4.64
H -2.53 -4.72 -4.65
H -2.21 -3.08 -5.27
H -3.40 -3.82 -2.57
H -3.82 -2.48 -3.65

**CCc1cnc(C=O)c2ccc(N)c(NC(C)=O)c12, C14H15N3O2**

Harmonic vibrations (cm^-1): 33, 52, 60, 66, 107, 112, 122, 143, 156, 208, 210, 240, 257, 276, 331, 352, 360, 376, 418, 425, 433, 471, 480, 515, 535, 540, 558, 566, 592, 624, 639, 656, 693, 725, 746, 773, 810, 824, 848, 850, 936, 942, 966, 998, 1009, 1025, 1034, 1060, 1066, 1084, 1106, 1134, 1191, 1217, 1245, 1278, 1300, 1319, 1339, 1349, 1362, 1380, 1388, 1405, 1412, 1415, 1433, 1454, 1476, 1491, 1499, 1508, 1514, 1525, 1534, 1604, 1617, 1636, 1668, 1756, 1760, 2979, 3036, 3050, 3064, 3104, 3123, 3123, 3143, 3165, 3175, 3181, 3244, 3572, 3589, 3690
Zero-point energy: 717 kJ/mol
Entropy at 298.15 K (vibrations below 60 cm^-1 counted as 60): 561.1 J/(mol K)
Rotational constants (GHz): 0.583, 0.309, 0.229

34
C14H15N3O2
C 0.69 3.09 -0.72
C 0.25 1.92 -1.61
C -0.78 1.06 -0.92
C -2.10 1.29 -1.27
N -3.18 0.72 -0.71
C -2.96 -0.13 0.28
C -4.25 -0.65 0.83
O -4.40 -1.42 1.75
C -1.67 -0.49 0.74
C -1.49 -1.42 1.79
C -0.24 -1.77 2.21
C 0.91 -1.21 1.60
N 2.15 -1.64 1.99
C 0.76 -0.30 0.56
N 1.97 0.16 -0.04
C 2.61 -0.46 -1.09
C 2.09 -1.82 -1.46
O 3.52 0.10 -1.66
C -0.53 0.11 0.12
H 1.48 3.66 -1.20
H 1.04 2.75 0.25
H -0.15 3.75 -0.53
H 1.11 1.35 -1.94
H -0.21 2.32 -2.51
H -2.31 2.00 -2.07
H -5.11 -0.24 0.27
H -2.36 -1.85 2.26
H -0.11 -2.48 3.01
H 2.22 -2.02 2.92
H 2.92 -1.05 1.73
H 2.26 1.12 0.10
H 2.75 -2.23 -2.22
H 2.07 -2.48 -0.59
H 1.08 -1.74 -1.85

**CCc1cnc(C[C@@]23CC[C@@H]2S[C@H](C)N3)nn1, C12H18N4S**

Harmonic vibrations (cm^-1): 20, 29, 40, 44, 78, 109, 141, 181, 207, 215, 240, 250, 286, 347, 352, 375, 381, 411, 434, 451, 490, 514, 564, 602, 624, 658, 669, 744, 758, 771, 792, 825, 843, 867, 880, 924, 930, 945, 965, 987, 989, 992, 1039, 1044, 1059, 1082, 1092, 1095, 1101, 1105, 1129, 1155, 1171, 1216, 1234, 1247, 1256, 1263, 1278, 1279, 1292, 1304, 1324, 1352, 1360, 1375, 1388, 1414, 1416, 1455, 1478, 1485, 1489, 1490, 1498, 1501, 1506, 1506, 1514, 1559, 1611, 3040, 3041, 3055, 3062, 3074, 3075, 3080, 3092, 3105, 3118, 3121, 3124, 3130, 3130, 3131, 3145, 3159, 3495
Zero-point energy: 773 kJ/mol
Entropy at 298.15 K (vibrations below 60 cm^-1 counted as 60): 540.0 J/(mol K)
Rotational constants (GHz): 0.885, 0.231, 0.212

35
C12H18N4S
C 1.30 2.37 3.98
C 2.54 1.74 3.35
C 2.20 0.97 2.12
C 1.83 -0.38 2.15
N 1.47 -1.03 1.06
C 1.48 -0.29 -0.06
C 1.01 -0.93 -1.34
C -0.35 -0.40 -1.75
C -0.45 1.00 -2.39
C -1.41 0.42 -3.46
C -0.95 -1.00 -3.06
S -2.16 -2.25 -2.60
C -1.89 -1.91 -0.78
C -3.17 -2.04 0.00
N -1.33 -0.58 -0.69
N 1.85 0.99 -0.15
N 2.21 1.63 0.96
H 0.57 1.60 4.25
H 1.55 2.93 4.87
H 0.82 3.04 3.27
H 3.26 2.51 3.08
H 3.02 1.07 4.07
H 1.85 -0.94 3.08
H 0.96 -2.01 -1.18
H 1.73 -0.73 -2.13
H -0.82 1.79 -1.74
H 0.50 1.32 -2.81
H -1.23 0.71 -4.49
H -2.46 0.58 -3.23
H -0.20 -1.41 -3.73
H -1.15 -2.63 -0.43
H -3.60 -3.03 -0.13
H -2.98 -1.88 1.06
H -3.91 -1.31 -0.34
H -2.08 0.09 -0.81

**CCc1cnc(C[C@@]23CC[C@H]2S[C@@H](C)N3)nn1, C12H18N4S**

Harmonic vibrations (cm^-1): 21, 40, 40, 57, 84, 126, 161, 201, 217, 241, 255, 261, 297, 328, 360, 378, 397, 432, 434, 471, 489, 499, 534, 573, 630, 656, 662, 725, 769, 792, 798, 831, 842, 866, 878, 885, 928, 958, 964, 985, 990, 1027, 1044, 1056, 1069, 1083, 1090, 1097, 1102, 1121, 1131, 1140, 1167, 1217, 1227, 1235, 1255, 1276, 1279, 1286, 1298, 1312, 1348, 1357, 1359, 1388, 1389, 1414, 1414, 1451, 1482, 1487, 1490, 1497, 1498, 1506, 1507, 1515, 1518, 1558, 1610, 3022, 3039, 3042, 3056, 3056, 3078, 3083, 3101, 3104, 3117, 3124, 3130, 3132, 3144, 3144, 3161, 3163, 3478
Zero-point energy: 775 kJ/mol
Entropy at 298.15 K (vibrations below 60 cm^-1 counted as 60): 533.9 J/(mol K)
Rotational constants (GHz): 0.894, 0.238, 0.209

35
C12H18N4S
C 3.82 0.37 -3.13
C 2.79 -0.70 -3.50
C 1.60 -0.66 -2.60
C 0.43 0.04 -2.92
N -0.59 0.11 -2.08
C -0.42 -0.55 -0.92
C -1.52 -0.50 0.09
C -1.23 0.59 1.14
C -1.60 1.98 0.53
C -3.06 1.72 1.05
C -2.36 0.84 2.11
S -2.51 -0.69 3.05
C -0.65 -0.47 3.20
C 0.04 -1.79 3.48
N -0.11 0.20 1.98
N 0.68 -1.23 -0.58
N 1.70 -1.28 -1.43
H 3.39 1.37 -3.21
H 4.15 0.22 -2.10
H 4.68 0.32 -3.78
H 3.24 -1.69 -3.43
H 2.46 -0.56 -4.54
H 0.33 0.55 -3.87
H -2.45 -0.30 -0.43
H -1.60 -1.46 0.60
H -1.46 2.10 -0.54
H -1.13 2.80 1.07
H -3.62 2.57 1.42
H -3.66 1.17 0.33
H -1.97 1.56 2.83
H -0.53 0.20 4.04
H -0.11 -2.48 2.65
H -0.34 -2.24 4.39
H 1.11 -1.62 3.60
H 0.49 -0.46 1.49

**CCc1cnc(C[C@@]23CC[C@H]2S[C@H](C)N3)nn1, C12H18N4S**

Harmonic vibrations (cm^-1): 21, 29, 47, 53, 96, 136, 167, 201, 219, 241, 248, 254, 305, 327, 364, 370, 393, 427, 442, 463, 483, 507, 535, 564, 617, 640, 661, 739, 771, 791, 802, 833, 853, 866, 874, 892, 938, 945, 967, 984, 989, 1029, 1044, 1050, 1068, 1081, 1086, 1093, 1101, 1114, 1139, 1144, 1188, 1215, 1221, 1234, 1248, 1258, 1280, 1286, 1304, 1323, 1352, 1358, 1366, 1372, 1383, 1414, 1415, 1458, 1463, 1490, 1490, 1495, 1497, 1501, 1506, 1511, 1514, 1561, 1613, 3017, 3035, 3041, 3052, 3076, 3090, 3097, 3101, 3105, 3115, 3125, 3130, 3133, 3147, 3152, 3156, 3164, 3484
Zero-point energy: 775 kJ/mol
Entropy at 298.15 K (vibrations below 60 cm^-1 counted as 60): 532.3 J/(mol K)
Rotational constants (GHz): 0.858, 0.245, 0.216

35
C12H18N4S
C 4.15 0.30 2.57
C 3.05 -0.42 3.34
C 1.78 -0.48 2.56
C 0.89 0.60 2.48
N -0.20 0.55 1.74
C -0.38 -0.61 1.08
C -1.58 -0.72 0.19
C -1.15 -0.56 -1.28
C -0.84 -1.96 -1.88
C -2.38 -2.04 -2.21
C -2.30 -0.49 -2.27
S -3.20 1.01 -1.87
C -1.48 1.74 -1.33
C -1.14 2.96 -2.14
N -0.44 0.71 -1.42
N 0.42 -1.67 1.15
N 1.52 -1.60 1.89
H 5.07 0.34 3.15
H 4.36 -0.22 1.63
H 3.86 1.32 2.33
H 3.35 -1.43 3.58
H 2.86 0.10 4.29
H 1.07 1.51 3.04
H -2.04 -1.69 0.34
H -2.30 0.05 0.47
H -0.42 -2.69 -1.20
H -0.25 -1.90 -2.79
H -2.66 -2.54 -3.13
H -2.96 -2.42 -1.38
H -1.83 -0.30 -3.24
H -1.63 2.00 -0.28
H -0.19 3.38 -1.80
H -1.91 3.72 -2.04
H -1.05 2.70 -3.20
H -0.04 0.75 -2.35